Computed reaction enthalpies from bond strengths (gas phase, 298.15 K, bond dissociation enthalpies in kcal/mol, ±0.4 kcal/mol):

CCOC(C)=O (ethyl acetate) + Br (hydrogen bromide) -> CC(=O)Br + CCO (ethanol); broken C-O in CCOC(C)=O (ethyl acetate) 100.1, Br-H in Br (hydrogen bromide) 87.2; formed C-Br in CC(=O)Br 69.3, O-H in CCO (ethanol) 104.8; ΔH 187.3 - 174.1 = 13.2 kcal/mol